**Computed reaction thermochemistry (gas phase, 298.15 K, ±0.05 eV)**

reaction: type, ΔH (eV), ΔG (eV)
CNN(CN(C)c1cccc(P(C)C)c1B(O)O)c1nnon1 + ClCl = CNN(CN(C)c1c(Cl)ccc(P(C)C)c1B(O)O)c1nnon1 + Cl: chlorination of the aromatic ring, -1.354, -1.344